## Heats of reaction, calculated (isolated molecules, 298.15 K, machine-learned potential, ±0.02 eV)

reaction                                  type                                               ΔH (eV)
CN=C1CCCC1S + O -> O=C1CCCC1S + CN        reverse of the imine formation with methylamine    0.070
O=C1CC(Cl)CC1S + Cl -> O=C1CCCC1S + ClCl  reverse of the chlorination of a saturated carbon  1.286